# Conformers, computed (isolated molecules, atoms numbered as in the SMILES, hydrogens last, ±0.1 kcal/mol)

## CCc1cccc(/C=C\CS)c1

| conformer | shape | ΔE (kcal/mol) |
| --- | --- | --- |
| 1 | C1-C2-C3-C4 -107°; C6-C7-C8-C9 141°; C8-C9-C10-S11 111°; C9-C10-S11-H25 -48° | 0.00 |
| 2 | C1-C2-C3-C4 79°; C6-C7-C8-C9 142°; C8-C9-C10-S11 111°; C9-C10-S11-H25 -50° | 0.15 |
| 3 | C1-C2-C3-C4 103°; C6-C7-C8-C9 -138°; C8-C9-C10-S11 -103°; C9-C10-S11-H25 -56° | 0.39 |
| 4 | C1-C2-C3-C4 85°; C6-C7-C8-C9 140°; C8-C9-C10-S11 103°; C9-C10-S11-H25 54° | 0.51 |

## CN(C)C/C=C/c1cccc(Br)c1

| conformer | shape | ΔE (kcal/mol) |
| --- | --- | --- |
| 1 | C1-N2-C4-C5 171°; N2-C4-C5-C6 126°; C5-C6-C7-C8 166° | 0.00 |
| 2 | C1-N2-C4-C5 170°; N2-C4-C5-C6 125°; C5-C6-C7-C8 3° | 0.01 |
| 3 | C1-N2-C4-C5 67°; N2-C4-C5-C6 -126°; C5-C6-C7-C8 16° | 0.02 |
| 4 | C1-N2-C4-C5 -75°; N2-C4-C5-C6 -15°; C5-C6-C7-C8 167° | 0.73 |
| 5 | C1-N2-C4-C5 -75°; N2-C4-C5-C6 -14°; C5-C6-C7-C8 -162° | 0.82 |

## CN(C)C/C=C\c1cccc(Br)c1

| conformer | shape | ΔE (kcal/mol) |
| --- | --- | --- |
| 1 | C1-N2-C4-C5 62°; N2-C4-C5-C6 89°; C5-C6-C7-C8 147° | 0.00 |
| 2 | C1-N2-C4-C5 178°; N2-C4-C5-C6 -91°; C5-C6-C7-C8 35° | 0.45 |
| 3 | C1-N2-C4-C5 69°; N2-C4-C5-C6 -143°; C5-C6-C7-C8 144° | 0.66 |
| 4 | C1-N2-C4-C5 -65°; N2-C4-C5-C6 107°; C5-C6-C7-C8 52° | 2.73 |